**Geometry and vibrations, calculated (isolated molecules, Å, at the energy minimum)**

CC(=O)CNC(=O)[C@H](N)Cc1ccccc1, C12H16N2O2

32
C12H16N2O2
N 0.1756 1.7690 -1.6885
C -0.3467 -1.5275 4.2746
C -0.7640 1.3725 -0.7940
H 1.1255 1.5486 -1.4323
H 0.5614 2.4213 -3.6226
H -1.0044 -1.4298 5.1271
C 0.8994 -2.1309 4.4216
H -2.1470 0.7064 -4.8970
H -1.3811 -0.8689 0.3776
H -0.7147 1.3492 -5.6875
N 1.1659 1.3120 0.7369
C -0.3433 -0.6131 0.5888
H 1.5700 0.7870 1.5026
H 2.7003 -2.7332 3.4222
O -0.0087 -0.5044 -3.2050
C -0.3913 0.5131 -3.7322
C -0.2273 0.9176 0.5539
H -0.9493 -0.4181 -5.5712
H 1.9744 -1.8921 1.2151
C -0.2010 1.8727 -3.0671
C 0.0817 -1.1742 1.9169
O -1.9577 1.3490 -1.0449
C -0.7499 -1.0538 3.0328
C 1.3255 -1.7840 2.0751
H 1.2292 2.2907 0.9846
H -1.7222 -0.5898 2.9222
H -1.1335 2.4311 -3.1442
C 1.7337 -2.2603 3.3185
H 1.2133 -2.5006 5.3873
H 0.2719 -1.0237 -0.2139
C -1.0835 0.5330 -5.0665
H -0.9023 1.3314 1.3095

Harmonic vibrations (cm^-1): 25, 28, 45, 48, 62, 77, 95, 120, 180, 218, 254, 278, 305, 334, 344, 406, 412, 421, 452, 498, 535, 568, 610, 628, 649, 706, 715, 735, 767, 808, 827, 863, 865, 877, 918, 940, 952, 985, 990, 998, 1006, 1018, 1050, 1093, 1099, 1126, 1147, 1170, 1179, 1199, 1205, 1234, 1250, 1287, 1300, 1314, 1336, 1359, 1379, 1383, 1391, 1401, 1450, 1475, 1486, 1486, 1492, 1533, 1550, 1632, 1653, 1662, 1746, 1791, 3021, 3044, 3055, 3058, 3111, 3113, 3116, 3166, 3168, 3171, 3186, 3195, 3207, 3499, 3582, 3591
Zero-point energy: 704.0 kJ/mol
Entropy at 298.15 K (vibrations below 60 cm^-1 counted as 60): 541.2 J/(mol K)
Rotational constants (GHz): 1.334, 0.225, 0.217

CC(=O)CNC(=O)[C@H](N)Oc1ccccc1, C11H14N2O3

30
C11H14N2O3
C 2.3848 3.9119 1.5489
H -1.9353 -3.2510 -0.4750
H 0.2533 1.5482 2.7380
H 1.0077 0.2307 -1.2844
H -3.7066 -3.2112 -2.4446
H 1.0904 3.8222 3.2627
C 0.9806 2.0321 2.1015
H 2.5271 -1.7634 0.1949
H -4.8547 -1.8579 -2.3737
H -2.8312 -2.3688 0.7578
O -2.8747 -0.4663 -1.5806
C 2.3848 1.9457 0.1358
C -4.1651 -2.4640 -1.7954
N -1.0399 -1.5022 0.1666
N 2.4299 -1.0840 -0.5512
H -4.6968 -2.9980 -1.0080
C -3.0765 -1.6008 -1.2214
C -2.2216 -2.2546 -0.1395
O 0.9008 0.1133 0.7684
H 3.5756 3.6846 -0.2187
C -0.0071 -1.5280 -0.7015
C 1.1091 -0.5043 -0.4797
H -1.0790 -0.7244 0.8012
C 1.4418 1.3604 0.9724
H 2.7850 1.4028 -0.7055
H 2.4977 -1.5988 -1.4221
H 2.7502 4.9042 1.7687
C 2.8430 3.2279 0.4318
O 0.0725 -2.3100 -1.6344
C 1.4538 3.3037 2.3870

Harmonic vibrations (cm^-1): 17, 27, 41, 49, 61, 85, 112, 117, 193, 215, 234, 267, 295, 303, 354, 398, 419, 448, 468, 509, 522, 555, 592, 622, 638, 657, 701, 765, 772, 823, 830, 835, 867, 906, 930, 974, 978, 986, 997, 1018, 1026, 1048, 1103, 1104, 1135, 1168, 1172, 1194, 1204, 1244, 1263, 1275, 1314, 1324, 1358, 1375, 1385, 1402, 1416, 1451, 1475, 1486, 1493, 1531, 1563, 1640, 1651, 1653, 1746, 1795, 3033, 3044, 3061, 3112, 3117, 3166, 3184, 3191, 3201, 3212, 3230, 3486, 3571, 3649
Zero-point energy: 639.0 kJ/mol
Entropy at 298.15 K (vibrations below 60 cm^-1 counted as 60): 540.0 J/(mol K)
Rotational constants (GHz): 1.086, 0.246, 0.221